Deprotonation enthalpies, computed (isolated molecules, 298.15 K, ±0.5 kcal/mol)

NCNS(=O)(=O)CBr

| ion formed | atom | deprotonation enthalpy (kcal/mol) |
| --- | --- | --- |
| NC[N-]S(=O)(=O)CBr | N | 335.3 |
| NCNS(=O)(=O)[CH-]Br | C | 354.7 |

NCNS(=O)(=O)CC=O

| ion formed | atom | deprotonation enthalpy (kcal/mol) |
| --- | --- | --- |
| NCNS(=O)(=O)[CH-]C=O | C | 336.3 |
| NC[N-]S(=O)(=O)CC=O | N | 336.6 |